## Computed isomers (gas phase, 298.15 K)

### C6H5F5O3 (±0.01 eV)

isomer	enthalpy above the lowest of these (eV)
O=C1OC[C@H](OC(F)(F)F)[C@H]1C(F)F	0.000
O=C1OC[C@H](OC(F)(F)F)[C@@H]1C(F)F	0.073

### C8H16O (±0.018 eV)

isomer	enthalpy above the lowest of these (eV)
CC[C@@H]1CC[C@@H](O)CC1	0.000
C[C@@H]1CC[C@@H](CO)CC1	0.072
C[C@H]1CCC[C@@H](CO)C1	0.074
(2-hydroxyethyl)cyclohexane, OCCC1CCCCC1	0.184
CC(C)[C@H]1CC[C@@H](O)C1	0.190
CC(C)(C)[C@H]1CCCO1	0.394
CO[C@@H]1CC[C@@H](C)CC1	0.421
methoxymethylcyclohexane, COCC1CCCCC1	0.561
COC[C@H]1CC[C@H](C)C1	0.734
CC(C)(C)[C@H]1C[C@@H]1CO	1.069
CC(C)[C@H]1C[C@@H]1CCO	1.116
CO[C@H]1C[C@@H]1C(C)(C)C	1.540

### C7H13NO (±0.008 eV)

isomer	enthalpy above the lowest of these (eV)
C1CN[C@H]2CCO[C@H]2C1	0.000
C1CN[C@H]2CCO[C@@H]2C1	0.103

### C10H14O2 (±0.01 eV)

isomer	enthalpy above the lowest of these (eV)
CC(=O)[C@@H]1C=C[C@H](CCO)C=C1	0.000
CC(=O)[C@@H]1C=C[C@@H](CCO)C=C1	0.095

### C9H17NO (±0.009 eV)

isomer	enthalpy above the lowest of these (eV)
CC(=O)C/C=N/CC(C)(C)C	0.000
CC(=O)C/C=N\CC(C)(C)C	0.150

### C10H10O4 (±0.03 eV)

isomer	enthalpy above the lowest of these (eV)
Cc1cccc(C(=O)OCC(=O)O)c1	0.000
CC(=O)OCOC(=O)c1ccccc1	0.255
COC(=O)c1cccc(C(=O)OC)c1	0.381
COC(=O)c1cccc(OC(C)=O)c1	0.402
CC(=O)Oc1ccccc1OC(C)=O	0.443
CC(=O)OCC(=O)Oc1ccccc1	0.535
COC(=O)c1ccccc1C(=O)OC	0.624
CC(=O)COC(=O)c1cccc(O)c1	0.668
COC(=O)COc1cccc(C=O)c1	1.416
COc1cccc(C(=O)OCC=O)c1	1.462
COC(=O)C(=O)c1ccc(OC)cc1	1.488
COC(=O)/C=C\[C@H](C=O)c1ccco1	2.321